# Calculated conformers (isolated molecules, atoms numbered as in the SMILES, hydrogens last, ±0.004 eV)

## COCO[C@@H]1CO[C@H]1NN

conformer: shape | energy above the lowest (eV)
1: C1-O2-C3-O4 66°; O2-C3-O4-C5 71°; C3-O4-C5-C6 -177°; O7-C8-N9-N10 52°; C8-N9-N10-H21 -81° | 0.000
2: C1-O2-C3-O4 -64°; O2-C3-O4-C5 -65°; C3-O4-C5-C6 -82°; O7-C8-N9-N10 52°; C8-N9-N10-H21 -80° | 0.003
3: C1-O2-C3-O4 68°; O2-C3-O4-C5 178°; C3-O4-C5-C6 178°; O7-C8-N9-N10 52°; C8-N9-N10-H21 -80° | 0.095
4: C1-O2-C3-O4 67°; O2-C3-O4-C5 59°; C3-O4-C5-C6 162°; O7-C8-N9-N10 -177°; C8-N9-N10-H21 155° | 0.122
5: C1-O2-C3-O4 163°; O2-C3-O4-C5 -74°; C3-O4-C5-C6 175°; O7-C8-N9-N10 -65°; C8-N9-N10-H21 -83° | 0.125

## COCO[C@@H]1SNC[C@@H]1C(=O)C/N=N/[C@@H]1CS[C@H]2CCC[C@@H]21

1: C1-O2-C3-O4 -65°; O2-C3-O4-C5 -60°; C3-O4-C5-S6 -62°; C8-C9-C10-O11 3°; C9-C10-C12-N13 -20° | 0.000
2: C1-O2-C3-O4 -77°; O2-C3-O4-C5 -75°; C3-O4-C5-S6 -77°; C8-C9-C10-O11 -4°; C9-C10-C12-N13 -64° | 0.051
3: C1-O2-C3-O4 -66°; O2-C3-O4-C5 -65°; C3-O4-C5-S6 -83°; C8-C9-C10-O11 153°; C9-C10-C12-N13 -155° | 0.084
4: C1-O2-C3-O4 -65°; O2-C3-O4-C5 -65°; C3-O4-C5-S6 -79°; C8-C9-C10-O11 147°; C9-C10-C12-N13 106° | 0.119
5: C1-O2-C3-O4 66°; O2-C3-O4-C5 -172°; C3-O4-C5-S6 -75°; C8-C9-C10-O11 162°; C9-C10-C12-N13 173° | 0.182

## COCO[C@@H]1SNC[C@@H]1C(=O)C/N=N/[C@H]1CS[C@@H]2CCC[C@@H]12

1: C1-O2-C3-O4 176°; O2-C3-O4-C5 -66°; C3-O4-C5-S6 -73°; C8-C9-C10-O11 0°; C9-C10-C12-N13 -48° | 0.000
2: C1-O2-C3-O4 -70°; O2-C3-O4-C5 166°; C3-O4-C5-S6 -78°; C8-C9-C10-O11 -10°; C9-C10-C12-N13 -12° | 0.022
3: C1-O2-C3-O4 65°; O2-C3-O4-C5 173°; C3-O4-C5-S6 -77°; C8-C9-C10-O11 138°; C9-C10-C12-N13 2° | 0.025
4: C1-O2-C3-O4 -179°; O2-C3-O4-C5 -67°; C3-O4-C5-S6 -79°; C8-C9-C10-O11 -4°; C9-C10-C12-N13 -164° | 0.055
5: C1-O2-C3-O4 178°; O2-C3-O4-C5 -67°; C3-O4-C5-S6 -76°; C8-C9-C10-O11 6°; C9-C10-C12-N13 164° | 0.131

## COCO[C@@H]1SNC[C@H]1C(=O)C/N=N/[C@@H]1CS[C@@H]2CCC[C@@H]12

1: C1-O2-C3-O4 -67°; O2-C3-O4-C5 -65°; C3-O4-C5-S6 -67°; C8-C9-C10-O11 82°; C9-C10-C12-N13 34° | 0.000
2: C1-O2-C3-O4 -67°; O2-C3-O4-C5 -65°; C3-O4-C5-S6 -67°; C8-C9-C10-O11 21°; C9-C10-C12-N13 177°; hydrogen bond N7-H···O11 2.28 Å | 0.012
3: C1-O2-C3-O4 -71°; O2-C3-O4-C5 178°; C3-O4-C5-S6 -75°; C8-C9-C10-O11 16°; C9-C10-C12-N13 44° | 0.053
4: C1-O2-C3-O4 68°; O2-C3-O4-C5 65°; C3-O4-C5-S6 -100°; C8-C9-C10-O11 179°; C9-C10-C12-N13 167° | 0.161

## COCOCc1snc(C#N)c1/C=N/O

1: C1-O2-C3-O4 67°; O2-C3-O4-C5 65°; C3-O4-C5-C6 157°; O4-C5-C6-S7 103°; C9-C12-C13-N14 -179° | 0.000
2: C1-O2-C3-O4 -69°; O2-C3-O4-C5 -68°; C3-O4-C5-C6 180°; O4-C5-C6-S7 92°; C9-C12-C13-N14 -178° | 0.001
3: C1-O2-C3-O4 69°; O2-C3-O4-C5 70°; C3-O4-C5-C6 -85°; O4-C5-C6-S7 -69°; C9-C12-C13-N14 -172° | 0.003
4: C1-O2-C3-O4 -67°; O2-C3-O4-C5 -71°; C3-O4-C5-C6 79°; O4-C5-C6-S7 -112°; C9-C12-C13-N14 -176° | 0.019

## COCOCc1snc(C#N)c1/C=N\O

1: C1-O2-C3-O4 69°; O2-C3-O4-C5 65°; C3-O4-C5-C6 -91°; O4-C5-C6-S7 -63°; C9-C12-C13-N14 -127° | 0.000
2: C1-O2-C3-O4 -67°; O2-C3-O4-C5 -58°; C3-O4-C5-C6 -62°; O4-C5-C6-S7 -70°; C9-C12-C13-N14 -53° | 0.005
3: C1-O2-C3-O4 -67°; O2-C3-O4-C5 -64°; C3-O4-C5-C6 -180°; O4-C5-C6-S7 127°; C9-C12-C13-N14 55° | 0.048
4: C1-O2-C3-O4 71°; O2-C3-O4-C5 64°; C3-O4-C5-C6 -89°; O4-C5-C6-S7 123°; C9-C12-C13-N14 -49° | 0.049
5: C1-O2-C3-O4 68°; O2-C3-O4-C5 66°; C3-O4-C5-C6 -179°; O4-C5-C6-S7 120°; C9-C12-C13-N14 53° | 0.054